Conformers, computed (gas phase, atoms numbered as in the SMILES, hydrogens last, ±0.4 kJ/mol)

**CC[C@H]1C[C@@]1(C=O)[C@@H](C)CCCSC**

conformer: shape | ΔE (kJ/mol)
1: C1-C2-C3-C4 80°; C4-C5-C6-O7 -17°; C4-C5-C8-C9 142°; C5-C8-C10-C11 58°; C8-C10-C11-C12 -80° | 0.0
2: C1-C2-C3-C4 84°; C4-C5-C6-O7 -28°; C4-C5-C8-C9 151°; C5-C8-C10-C11 169°; C8-C10-C11-C12 -180° | 2.7
3: C1-C2-C3-C4 -176°; C4-C5-C6-O7 -23°; C4-C5-C8-C9 147°; C5-C8-C10-C11 58°; C8-C10-C11-C12 68° | 2.8
4: C1-C2-C3-C4 -171°; C4-C5-C6-O7 -32°; C4-C5-C8-C9 156°; C5-C8-C10-C11 169°; C8-C10-C11-C12 -174° | 3.9
5: C1-C2-C3-C4 87°; C4-C5-C6-O7 -22°; C4-C5-C8-C9 160°; C5-C8-C10-C11 -61°; C8-C10-C11-C12 -174° | 7.4

**CC[C@H]1C[C@@]1(CC(=O)c1cccs1)C(C)C**

1: C1-C2-C3-C4 -175°; C4-C5-C6-C7 -51°; C5-C6-C7-O8 87°; C6-C7-C9-C10 3°; C4-C5-C14-C15 150° | 0.0
2: C1-C2-C3-C4 83°; C4-C5-C6-C7 -17°; C5-C6-C7-O8 -89°; C6-C7-C9-C10 -177°; C4-C5-C14-C15 154° | 1.0
3: C1-C2-C3-C4 84°; C4-C5-C6-C7 -137°; C5-C6-C7-O8 27°; C6-C7-C9-C10 -176°; C4-C5-C14-C15 158° | 2.3
4: C1-C2-C3-C4 -163°; C4-C5-C6-C7 -137°; C5-C6-C7-O8 20°; C6-C7-C9-C10 -176°; C4-C5-C14-C15 165° | 3.6
5: C1-C2-C3-C4 -163°; C4-C5-C6-C7 75°; C5-C6-C7-O8 -58°; C6-C7-C9-C10 2°; C4-C5-C14-C15 163° | 4.1

**CC[C@H]1C[C@@]1(F)O[C@H]1OCS[C@H](S)[C@H]1C(F)F**

1: C1-C2-C3-C4 -151°; C4-C5-O7-C8 -67°; C5-O7-C8-O9 88°; S11-C12-S13-H30 53°; C12-C14-C15-F16 172°; O7 on C8 axial; S13 on C12 equatorial; C15 on C14 equatorial | 0.0
2: C1-C2-C3-C4 82°; C4-C5-O7-C8 -72°; C5-O7-C8-O9 85°; S11-C12-S13-H30 -174°; C12-C14-C15-F16 -162°; O7 on C8 equatorial; S13 on C12 axial; C15 on C14 axial | 4.8
3: C1-C2-C3-C4 -154°; C4-C5-O7-C8 -62°; C5-O7-C8-O9 87°; S11-C12-S13-H30 -179°; C12-C14-C15-F16 -55° | 8.5
4: C1-C2-C3-C4 82°; C4-C5-O7-C8 -70°; C5-O7-C8-O9 86°; S11-C12-S13-H30 46°; C12-C14-C15-F16 -58°; O7 on C8 equatorial; S13 on C12 axial; C15 on C14 axial | 9.1
5: C1-C2-C3-C4 80°; C4-C5-O7-C8 -64°; C5-O7-C8-O9 87°; S11-C12-S13-H30 -179°; C12-C14-C15-F16 -54° | 10.4